Bond strengths (calculated, gas phase, 298.15 K, some bonds left out, ±1.9 kJ/mol)

OB(O)c1nncs1:

| bond | radicals formed | bond dissociation enthalpy (kJ/mol) |
| --- | --- | --- |
| B-O | [OH] + O[B]c1nncs1 | 618 |
| C-B | O[B]O + [c]1nncs1 | 493 |
| O-H | [O]B(O)c1nncs1 + [H] | 468 |
| C-H | OB(O)c1nn[c]s1 + [H] | 477 |

OB(O)c1nnno1:

| bond | radicals formed | bond dissociation enthalpy (kJ/mol) |
| --- | --- | --- |
| B-O | [OH] + O[B]c1nnno1 | 619 |
| O-H | [O]B(O)c1nnno1 + [H] | 479 |

OB(O)c1nnns1:

| bond | radicals formed | bond dissociation enthalpy (kJ/mol) |
| --- | --- | --- |
| B-O | [OH] + O[B]c1nnns1 | 616 |
| C-B | O[B]O + [c]1nnns1 | 501 |
| O-H | [O]B(O)c1nnns1 + [H] | 474 |

OB(O)c1nnon1:

| bond | radicals formed | bond dissociation enthalpy (kJ/mol) |
| --- | --- | --- |
| B-O | [OH] + O[B]c1nnon1 | 620 |
| C-B | O[B]O + [c]1nnon1 | 528 |
| O-H | [O]B(O)c1nnon1 + [H] | 482 |

OB(O)n1ccnc1:

| bond | radicals formed | bond dissociation enthalpy (kJ/mol) |
| --- | --- | --- |
| B-O | [OH] + O[B]n1ccnc1 | 615 |
| B-N | O[B]O + C1=CN=C[N]1 | 482 |
| O-H | [O]B(O)n1ccnc1 + [H] | 489 |
| C-H | OB(O)n1[c]cnc1 + [H] | 505 |
| C-H | OB(O)n1c[c]nc1 + [H] | 492 |
| C-H | OB(O)n1[c]ncc1 + [H] | 475 |

OB(O)n1ccnn1:

| bond | radicals formed | bond dissociation enthalpy (kJ/mol) |
| --- | --- | --- |
| B-O | [OH] + O[B]n1ccnn1 | 614 |
| B-N | O[B]O + C1=CN=N[N]1 | 523 |
| O-H | [O]B(O)n1ccnn1 + [H] | 486 |
| C-H | OB(O)n1[c]cnn1 + [H] | 508 |
| C-H | OB(O)n1c[c]nn1 + [H] | 472 |

OB(O)n1cncn1:

| bond | radicals formed | bond dissociation enthalpy (kJ/mol) |
| --- | --- | --- |
| B-O | [OH] + O[B]n1cncn1 | 637 |
| B-N | O[B]O + C1=NC=N[N]1 | 558 |
| O-H | [O]B(O)n1cncn1 + [H] | 511 |
| C-H | OB(O)n1[c]ncn1 + [H] | 498 |
| C-H | OB(O)n1cn[c]n1 + [H] | 497 |

OB(O)n1cnnc1:

| bond | radicals formed | bond dissociation enthalpy (kJ/mol) |
| --- | --- | --- |
| B-O | [OH] + O[B]n1cnnc1 | 617 |
| B-N | O[B]O + C1=NN=C[N]1 | 514 |
| O-H | [O]B(O)n1cnnc1 + [H] | 493 |
| C-H | OB(O)n1[c]nnc1 + [H] | 486 |